# Geometry (calculated, isolated molecules, Å, at the energy minimum)

38
C14H23N
H 2.236 2.106 -2.072
H -2.444 -1.648 0.744
H 1.893 3.132 2.105
H -3.096 -4.041 0.822
H 0.588 3.524 0.986
C -3.636 -3.338 0.188
H 2.359 3.765 -1.493
H 1.183 -1.195 2.988
C 1.668 3.397 1.074
C 1.657 0.437 1.692
H 4.177 3.135 0.028
H 2.145 4.355 0.858
C 0.305 -1.469 1.058
H -2.937 -0.265 -1.261
C 3.686 2.183 0.237
H -4.425 -0.781 -0.480
H 2.238 0.947 2.446
H -0.793 -1.011 -1.998
H 3.963 1.874 1.244
H 0.613 0.695 -1.516
H 4.069 1.438 -0.461
C 1.062 -0.776 1.999
C 0.747 0.298 -0.518
H -3.881 -1.595 -1.947
C 1.503 0.995 0.415
C 2.168 2.330 0.094
H -3.951 -3.872 -0.712
H -1.032 -3.415 -0.341
H -1.824 -3.081 -1.863
H -0.147 -2.412 1.326
C 0.147 -0.936 -0.221
C 1.866 2.807 -1.324
C -3.544 -1.135 -1.014
H 0.796 2.950 -1.481
N -0.538 -1.607 -1.228
C -2.768 -2.142 -0.176
C -1.519 -2.626 -0.917
H -4.535 -3.025 0.719
SMILES: CC(C)CNc1cccc(C(C)(C)C)c1

34
C12H20N2
C 3.505 0.764 -2.264
H 3.194 1.477 -3.037
H 1.151 -0.861 -3.057
N 2.383 0.113 -1.621
C -1.867 -0.717 2.899
H -2.532 1.321 0.938
H 2.713 2.684 -0.896
C 1.753 2.257 -0.656
C -2.308 -0.669 0.421
C -1.916 -2.846 1.567
H -1.697 -3.315 0.607
H -2.093 -1.173 -0.524
C -0.767 1.222 -0.007
H -1.354 -1.234 3.709
H -0.095 -0.575 -0.944
H -3.382 -0.779 0.588
H -1.549 0.326 2.919
H -2.939 -0.754 3.105
C 0.812 3.033 0.009
H 4.133 0.005 -2.722
N -2.047 0.749 0.269
H -0.485 -1.266 1.368
C 0.171 0.433 -0.674
H -1.161 3.158 0.853
H -2.980 -2.983 1.772
H 4.111 1.295 -1.533
C -1.557 -1.367 1.558
H 1.065 4.051 0.270
C 1.898 -1.080 -2.283
H 2.740 -1.588 -2.745
H 1.455 -1.767 -1.565
C -0.437 2.537 0.342
H -1.359 -3.380 2.337
C 1.444 0.931 -0.997
SMILES: CC(C)CNc1cccc(N(C)C)c1